**Conformers (calculated, isolated molecules, atoms numbered as in the SMILES, hydrogens last, from a machine-learned potential, ±0.4 kJ/mol)**

**N#CCO/C=C\[C@@H]1CO1**

conformer: shape | ΔE (kJ/mol)
- 1: C2-C3-O4-C5 67°; C3-O4-C5-C6 -166°; C5-C6-C7-C8 -147° | 0.00
- 2: C2-C3-O4-C5 70°; C3-O4-C5-C6 -161°; C5-C6-C7-C8 -148° | 0.01
- 3: C2-C3-O4-C5 66°; C3-O4-C5-C6 170°; C5-C6-C7-C8 -150° | 0.24
- 4: C2-C3-O4-C5 -175°; C3-O4-C5-C6 -158°; C5-C6-C7-C8 -150° | 3.21
- 5: C2-C3-O4-C5 -71°; C3-O4-C5-C6 136°; C5-C6-C7-C8 -88° | 7.28

**N#CCO/C=C/CCO**

- 1: C2-C3-O4-C5 69°; C3-O4-C5-C6 2°; C5-C6-C7-C8 110°; C6-C7-C8-O9 -63°; C7-C8-O9-H18 61° | 0.00
- 2: C2-C3-O4-C5 -71°; C3-O4-C5-C6 2°; C5-C6-C7-C8 109°; C6-C7-C8-O9 -65°; C7-C8-O9-H18 50° | 2.12
- 3: C2-C3-O4-C5 -178°; C3-O4-C5-C6 0°; C5-C6-C7-C8 110°; C6-C7-C8-O9 -64°; C7-C8-O9-H18 51° | 5.31
- 4: C2-C3-O4-C5 71°; C3-O4-C5-C6 -1°; C5-C6-C7-C8 115°; C6-C7-C8-O9 176°; C7-C8-O9-H18 180° | 5.60
- 5: C2-C3-O4-C5 -61°; C3-O4-C5-C6 127°; C5-C6-C7-C8 104°; C6-C7-C8-O9 -66°; C7-C8-O9-H18 71° | 6.09